## Computed reaction thermochemistry (gas phase, 298.15 K, ±0.7 kcal/mol)

reaction: type | ΔH (kcal/mol)
- COc1cc(S(C)(=O)=O)[nH]n1 + chlorine, ClCl -> COc1cc(S(=O)(=O)CCl)[nH]n1 + hydrogen chloride, Cl: chlorination of a saturated carbon | -22.8
- COc1cc(S(C)(=O)=O)[nH]n1 + chlorine, ClCl -> CS(=O)(=O)c1cc(OCCl)n[nH]1 + hydrogen chloride, Cl: chlorination of a saturated carbon | -29.0
- COc1cc(S(C)=O)n[nH]1 + chlorine, ClCl -> COc1[nH]nc(S(C)=O)c1Cl + hydrogen chloride, Cl: chlorination of the aromatic ring | -20.7
- COc1cc(S(C)=O)n[nH]1 + chlorine, ClCl -> CS(=O)c1cc(OCCl)[nH]n1 + hydrogen chloride, Cl: chlorination of a saturated carbon | -28.4